Vibrations, calculated (gas phase, harmonic):

NS(=O)(=O)[C@@H]1CNC[C@H]2CCCCCC[C@]21CN[C@H]1CCCCN1, C17H34N4O2S

Harmonic vibrations (cm^-1): 23, 27, 48, 59, 80, 104, 112, 130, 137, 167, 176, 179, 210, 210, 226, 238, 256, 268, 278, 292, 308, 322, 332, 356, 357, 405, 410, 423, 434, 448, 463, 474, 497, 503, 519, 530, 548, 572, 597, 648, 670, 677, 717, 743, 759, 770, 783, 811, 819, 832, 851, 855, 861, 881, 891, 895, 900, 906, 924, 935, 945, 967, 983, 1002, 1020, 1031, 1036, 1043, 1054, 1060, 1069, 1073, 1081, 1092, 1104, 1126, 1133, 1136, 1150, 1152, 1171, 1176, 1187, 1194, 1206, 1207, 1216, 1229, 1240, 1255, 1276, 1280, 1290, 1297, 1302, 1309, 1319, 1333, 1335, 1347, 1355, 1363, 1366, 1370, 1378, 1379, 1382, 1384, 1387, 1390, 1394, 1395, 1401, 1405, 1412, 1414, 1416, 1473, 1478, 1486, 1488, 1489, 1491, 1492, 1493, 1498, 1499, 1503, 1510, 1510, 1516, 1518, 1546, 1593, 3011, 3013, 3015, 3019, 3022, 3024, 3026, 3028, 3029, 3031, 3033, 3036, 3041, 3043, 3052, 3055, 3059, 3064, 3067, 3068, 3070, 3073, 3078, 3086, 3089, 3089, 3096, 3118, 3146, 3504, 3515, 3532, 3546, 3644
Zero-point energy: 1380 kJ/mol
Entropy at 298.15 K (vibrations below 60 cm^-1 counted as 60): 657.4 J/(mol K)
Rotational constants (GHz): 0.299, 0.172, 0.145

NS(=O)(=O)[C@@H]1CNC[C@H]2NCC[C@@H]12, C7H15N3O2S

Harmonic vibrations (cm^-1): 48, 72, 104, 164, 168, 195, 225, 260, 280, 306, 372, 378, 412, 452, 482, 512, 566, 593, 646, 662, 689, 778, 819, 842, 843, 899, 908, 917, 922, 939, 986, 1028, 1031, 1056, 1080, 1090, 1110, 1132, 1146, 1178, 1190, 1206, 1220, 1243, 1256, 1284, 1300, 1326, 1338, 1350, 1357, 1375, 1390, 1396, 1398, 1409, 1443, 1486, 1503, 1507, 1510, 1540, 1592, 2955, 3033, 3034, 3048, 3057, 3063, 3074, 3081, 3084, 3115, 3150, 3508, 3537, 3564, 3650
Zero-point energy: 633 kJ/mol
Entropy at 298.15 K (vibrations below 60 cm^-1 counted as 60): 454.0 J/(mol K)
Rotational constants (GHz): 1.188, 0.596, 0.471

NS(=O)(=O)[C@@H]1CO[C@@H](F)[C@H](O)C[C@@H](NOC(=O)O)[C@@H]1Cl, C8H14ClFN2O7S

Harmonic vibrations (cm^-1): 27, 37, 50, 54, 70, 78, 94, 120, 134, 160, 170, 199, 209, 242, 263, 266, 298, 312, 324, 348, 370, 394, 408, 424, 439, 464, 496, 505, 514, 536, 556, 562, 589, 600, 653, 662, 707, 758, 792, 808, 841, 882, 889, 919, 944, 997, 1036, 1039, 1045, 1070, 1083, 1088, 1099, 1129, 1145, 1158, 1173, 1200, 1208, 1219, 1245, 1257, 1282, 1287, 1314, 1340, 1344, 1372, 1373, 1381, 1393, 1403, 1416, 1428, 1435, 1440, 1466, 1492, 1514, 1524, 1586, 1818, 2998, 3028, 3057, 3058, 3066, 3073, 3109, 3125, 3132, 3444, 3528, 3644, 3813, 3829
Zero-point energy: 675 kJ/mol
Entropy at 298.15 K (vibrations below 60 cm^-1 counted as 60): 612.8 J/(mol K)
Rotational constants (GHz): 0.283, 0.272, 0.171

NS(=O)(=O)[C@@H]1CO[C@@H](F)[C@H](O)C[C@H](NOC(=O)O)[C@H]1Cl, C8H14ClFN2O7S

Harmonic vibrations (cm^-1): 37, 59, 67, 85, 112, 116, 124, 149, 157, 170, 192, 204, 215, 230, 252, 274, 288, 311, 324, 327, 369, 385, 392, 414, 433, 450, 492, 493, 510, 525, 548, 569, 588, 622, 658, 688, 704, 779, 790, 794, 867, 900, 917, 948, 972, 991, 1020, 1045, 1067, 1077, 1099, 1113, 1119, 1130, 1148, 1173, 1176, 1187, 1211, 1227, 1243, 1267, 1279, 1299, 1306, 1327, 1330, 1357, 1368, 1381, 1398, 1406, 1416, 1425, 1428, 1446, 1454, 1499, 1504, 1540, 1592, 1831, 3018, 3032, 3042, 3060, 3068, 3070, 3089, 3124, 3126, 3454, 3464, 3608, 3816, 3822
Zero-point energy: 677 kJ/mol
Entropy at 298.15 K (vibrations below 60 cm^-1 counted as 60): 595.3 J/(mol K)
Rotational constants (GHz): 0.441, 0.214, 0.186

NS(=O)(=O)[C@@H]1CO[C@H](F)[C@@H](O)C[C@@H](NOC(=O)O)[C@H]1Cl, C8H14ClFN2O7S

Harmonic vibrations (cm^-1): 41, 51, 58, 73, 90, 98, 110, 129, 154, 166, 194, 216, 228, 246, 255, 274, 291, 323, 332, 345, 377, 386, 398, 425, 451, 479, 505, 519, 532, 568, 583, 604, 624, 639, 658, 683, 753, 771, 787, 838, 850, 903, 910, 926, 936, 965, 997, 1002, 1040, 1057, 1065, 1101, 1112, 1124, 1136, 1145, 1180, 1185, 1212, 1216, 1228, 1245, 1285, 1293, 1322, 1338, 1344, 1354, 1377, 1388, 1394, 1404, 1413, 1429, 1435, 1447, 1454, 1488, 1497, 1533, 1605, 1877, 3025, 3058, 3076, 3085, 3094, 3110, 3112, 3139, 3150, 3452, 3477, 3550, 3634, 3822
Zero-point energy: 677 kJ/mol
Entropy at 298.15 K (vibrations below 60 cm^-1 counted as 60): 597.7 J/(mol K)
Rotational constants (GHz): 0.374, 0.240, 0.200

NS(=O)(=O)[C@@H]1COC(O)(O)N1, C3H8N2O5S

Harmonic vibrations (cm^-1): 68, 91, 136, 177, 234, 275, 303, 312, 357, 394, 455, 479, 507, 520, 534, 559, 565, 587, 692, 729, 747, 820, 877, 893, 979, 1032, 1058, 1086, 1100, 1122, 1136, 1170, 1201, 1230, 1284, 1304, 1372, 1387, 1416, 1430, 1494, 1526, 1591, 3037, 3117, 3130, 3534, 3577, 3655, 3742, 3831
Zero-point energy: 376 kJ/mol
Entropy at 298.15 K (vibrations below 60 cm^-1 counted as 60): 418.2 J/(mol K)
Rotational constants (GHz): 2.056, 0.741, 0.695